# Conformers, calculated (isolated molecules, atoms numbered as in the SMILES, hydrogens last, ±0.1 kcal/mol)

## COc1ccc(Cc2ccccc2)nc1

conformer: shape | ΔE (kcal/mol)
1: C1-O2-C3-C4 178°; C5-C6-C7-C8 -81°; C6-C7-C8-C9 -65° | 0.00
2: C1-O2-C3-C4 180°; C5-C6-C7-C8 -74°; C6-C7-C8-C9 112° | 0.03
3: C1-O2-C3-C4 1°; C5-C6-C7-C8 -89°; C6-C7-C8-C9 112° | 0.14
4: C1-O2-C3-C4 -1°; C5-C6-C7-C8 87°; C6-C7-C8-C9 63° | 0.14
5: C1-O2-C3-C4 -180°; C5-C6-C7-C8 101°; C6-C7-C8-C9 -44° | 0.96

## COc1ccc(Cl)cn1

1: C1-O2-C3-C4 -180° | 0.00
2: C1-O2-C3-C4 -1° | 4.11

## COc1ccc(N(C)C)cn1

1: C1-O2-C3-C4 179°; C5-C6-N7-C8 -173° | 0.00
2: C1-O2-C3-C4 180°; C5-C6-N7-C8 168° | 0.30
3: C1-O2-C3-C4 2°; C5-C6-N7-C8 24° | 4.28

## COc1ccc(NC(C)=O)nc1

1: C1-O2-C3-C4 0°; C5-C6-N7-C8 1°; C6-N7-C8-C9 178° | 0.00
2: C1-O2-C3-C4 -180°; C5-C6-N7-C8 180°; C6-N7-C8-C9 0° | 3.96
3: C1-O2-C3-C4 0°; C5-C6-N7-C8 -179°; C6-N7-C8-C9 0° | 4.48
4: C1-O2-C3-C4 -180°; C5-C6-N7-C8 0°; C6-N7-C8-C9 0° | 5.05
5: C1-O2-C3-C4 0°; C5-C6-N7-C8 0°; C6-N7-C8-C9 0° | 5.27

## COc1ccc(OC(C)=O)cn1

1: C1-O2-C3-C4 -179°; C5-C6-O7-C8 -60°; C6-O7-C8-C9 -178° | 0.00
2: C1-O2-C3-C4 178°; C5-C6-O7-C8 -63°; C6-O7-C8-C9 178° | 0.07
3: C1-O2-C3-C4 -178°; C5-C6-O7-C8 114°; C6-O7-C8-C9 -179° | 0.41
4: C1-O2-C3-C4 179°; C5-C6-O7-C8 94°; C6-O7-C8-C9 -1° | 4.31

## COc1ccc(OC)nc1

1: C1-O2-C3-C4 -179°; C5-C6-O7-C8 -180° | 0.00
2: C1-O2-C3-C4 1°; C5-C6-O7-C8 179° | 0.80